# Bond dissociation enthalpy by substituent (calculated, isolated molecules, 298.15 K, ±2 kJ/mol)

substituent,molecule,product,bond dissociation enthalpy (kJ/mol)
phenyl,COC(=O)CC(O)Cc1ccccc1,COC(=O)CC(O)[CH]c1ccccc1 + [H],377
amino,COC(=O)CC(O)CN,COC(=O)CC(O)[CH]N + [H],386
dimethylamino,COC(=O)CC(O)CN(C)C,COC(=O)CC(O)[CH]N(C)C + [H],388
acetyl,COC(=O)CC(O)CC(C)=O,COC(=O)CC(O)[CH]C(C)=O + [H],391
methylthio,COC(=O)CC(O)CSC,COC(=O)CC(O)[CH]SC + [H],394
hydroxy,COC(=O)CC(O)CO,COC(=O)CC(O)[CH]O + [H],399
carboxy,COC(=O)CC(O)CC(=O)O,COC(=O)CC(O)[CH]C(=O)O + [H],400
mercapto,COC(=O)CC(O)CS,COC(=O)CC(O)[CH]S + [H],402
methoxy,COCC(O)CC(=O)OC,CO[CH]C(O)CC(=O)OC + [H],405
carbamoyl,COC(=O)CC(O)CC(N)=O,COC(=O)CC(O)[CH]C(N)=O + [H],406
nitro,COC(=O)CC(O)C[N+](=O)[O-],COC(=O)CC(O)[CH][N+](=O)[O-] + [H],410
tert-butyl,COC(=O)CC(O)CC(C)(C)C,COC(=O)CC(O)[CH]C(C)(C)C + [H],418
bromo,COC(=O)CC(O)CBr,COC(=O)CC(O)[CH]Br + [H],419
isopropyl,COC(=O)CC(O)CC(C)C,COC(=O)CC(O)[CH]C(C)C + [H],420
benzyl,COC(=O)CC(O)CCc1ccccc1,COC(=O)CC(O)[CH]Cc1ccccc1 + [H],420
ethyl,CCCC(O)CC(=O)OC,CC[CH]C(O)CC(=O)OC + [H],421
acetoxy,COC(=O)CC(O)COC(C)=O,COC(=O)CC(O)[CH]OC(C)=O + [H],422
dimethylphosphoryl,COC(=O)CC(O)CP(C)(C)=O,COC(=O)CC(O)[CH]P(C)(C)=O + [H],423
aminomethyl,COC(=O)CC(O)CCN,COC(=O)CC(O)[CH]CN + [H],425
H,COC(=O)CC(C)O,[CH2]C(O)CC(=O)OC + [H],431

substituent,molecule,product,bond dissociation enthalpy (kJ/mol)
dimethylamino,CN(C)c1nc(N)c[nH]1,CN(C)c1nc(N)[c][nH]1 + [H],444
methoxy,COc1nc(N)c[nH]1,COc1nc(N)[c][nH]1 + [H],452
hydroxy,Nc1c[nH]c(O)n1,Nc1[c][nH]c(O)n1 + [H],455
methylthio,CSc1nc(N)c[nH]1,CSc1nc(N)[c][nH]1 + [H],455
vinyl,C=Cc1nc(N)c[nH]1,C=Cc1nc(N)[c][nH]1 + [H],459
cyclopropyl,Nc1c[nH]c(C2CC2)n1,Nc1[c][nH]c(C2CC2)n1 + [H],461
fluoro,Nc1c[nH]c(F)n1,Nc1[c][nH]c(F)n1 + [H],463
methyl,Cc1nc(N)c[nH]1,Cc1nc(N)[c][nH]1 + [H],464
chloro,Nc1c[nH]c(Cl)n1,Nc1[c][nH]c(Cl)n1 + [H],464
tert-butyl,CC(C)(C)c1nc(N)c[nH]1,CC(C)(C)c1nc(N)[c][nH]1 + [H],466
acetoxy,CC(=O)Oc1nc(N)c[nH]1,CC(=O)Oc1nc(N)[c][nH]1 + [H],467
hydroxymethyl,Nc1c[nH]c(CO)n1,Nc1[c][nH]c(CO)n1 + [H],469
H,Nc1c[nH]cn1,Nc1[c][nH]cn1 + [H],471
cyano,N#Cc1nc(N)c[nH]1,N#Cc1nc(N)[c][nH]1 + [H],474
acetyl,CC(=O)c1nc(N)c[nH]1,CC(=O)c1nc(N)[c][nH]1 + [H],477
methoxycarbonyl,COC(=O)c1nc(N)c[nH]1,COC(=O)c1nc(N)[c][nH]1 + [H],478
carbamoyl,NC(=O)c1nc(N)c[nH]1,NC(=O)c1nc(N)[c][nH]1 + [H],479
trifluoromethyl,Nc1c[nH]c(C(F)(F)F)n1,Nc1[c][nH]c(C(F)(F)F)n1 + [H],479
nitro,Nc1c[nH]c([N+](=O)[O-])n1,Nc1[c][nH]c([N+](=O)[O-])n1 + [H],481
carboxy,Nc1c[nH]c(C(=O)O)n1,Nc1[c][nH]c(C(=O)O)n1 + [H],487